# Vibrations, computed (isolated molecules, harmonic)

## CN(C)c1c[nH]c(C(N)=O)n1, C6H10N4O

Frequencies (harmonic, cm-1): 55, 80, 130, 134, 190, 222, 232, 254, 268, 334, 392, 415, 459, 573, 578, 614, 632, 660, 683, 695, 738, 790, 945, 1006, 1032, 1082, 1093, 1114, 1128, 1180, 1206, 1243, 1272, 1354, 1368, 1432, 1443, 1467, 1496, 1503, 1504, 1519, 1519, 1565, 1606, 1626, 1755, 2963, 2976, 3083, 3098, 3132, 3164, 3295, 3601, 3657, 3748
Zero-point energy: 450.4 kJ/mol
Entropy at 298.15 K (vibrations below 60 cm^-1 counted as 60): 430.2 J/(mol K)
Rotational constants (GHz): 2.771, 0.644, 0.531

## CN(C)c1c[nH]c(C=O)n1, C6H9N3O

Frequencies (harmonic, cm-1): 64, 98, 145, 181, 218, 230, 272, 284, 354, 387, 452, 564, 600, 656, 676, 688, 743, 783, 944, 1009, 1019, 1032, 1083, 1111, 1129, 1180, 1222, 1248, 1314, 1353, 1375, 1412, 1445, 1468, 1496, 1503, 1504, 1512, 1519, 1555, 1609, 1728, 2967, 2981, 3009, 3084, 3100, 3133, 3166, 3291, 3655
Zero-point energy: 404.0 kJ/mol
Entropy at 298.15 K (vibrations below 60 cm^-1 counted as 60): 403.2 J/(mol K)
Rotational constants (GHz): 3.913, 0.754, 0.642